Binding of pairs of molecules (computed, gas phase, best geometry found, against the relaxed molecules far apart, ±0.004 eV)

pair               interaction energy (eV)  closest contact
FCC1C=C1 with C=O  -0.191                   H···O 2.45 Å